Bond lengths and angles, calculated (gas phase, atoms numbered as in the SMILES, hydrogens last):

**NN[C@H]1[C@@H](C(F)F)CC[C@@]1(O)SCC1CC1**

bond	length (Å)
N1-N2	1.430
N2-C3	1.455
C3-C4	1.535
C4-C5	1.502
C5-F6	1.359
C5-F7	1.369
C4-C8	1.537
C8-C9	1.543
C9-C10	1.536
C10-O11	1.415
C10-S12	1.821
S12-C13	1.815
C13-C14	1.504
C14-C15	1.504
C15-C16	1.505
C10-C3	1.538
C16-C14	1.500

angle	value (degrees)
N1-N2-C3	110.3
N2-C3-C4	111.7
N2-C3-C10	108.9
C4-C3-C10	100.3
C3-C4-C5	115.7
C3-C4-C8	103.8
C5-C4-C8	112.9
C4-C5-F6	110.3
C4-C5-F7	108.8
F6-C5-F7	106.4
C4-C8-C9	105.5
C8-C9-C10	105.3
C9-C10-O11	111.7
C9-C10-S12	108.8

**CS(=O)(=O)NCC#N**

bond	length (Å)
C1-S2	1.764
S2=O3	1.423
S2=O4	1.426
S2-N5	1.641
N5-C6	1.448
C6-C7	1.475
C7#N8	1.156

angle	value (degrees)
C1-S2-O3	107.8
C1-S2-O4	107.5
C1-S2-N5	107.0
O3-S2-O4	122.5
O3-S2-N5	105.4
O4-S2-N5	105.8
S2-N5-C6	120.5
N5-C6-C7	113.7
C6-C7-N8	177.7